## Enthalpies of isomers, calculated (gas phase, 298.15 K)

### C7H15NOS (±1.9 kJ/mol)

isomer: relative enthalpy (kJ/mol)
- C[C@H]1N[C@@H](CCO)CCS1: 0.0
- CN[C@H]1CO[C@H]1SC(C)C: 135.0
- CN(CCO)[C@H]1CCSC1: 61.6
- CS[C@H]1C[C@@H](N(C)C)CO1: 89.4
- CS[C@H]1CCC[C@@H](CN)O1: 22.8
- CS[C@H]1NC[C@@H](C(C)C)O1: 37.0
- CS[C@H]1CO[C@H](N(C)C)C1: 79.0
- CC(C)OCN1CCSC1: 62.4
- CCO[C@H]1CCN[C@@H](C)S1: 40.7
- CCO[C@H]1CCS[C@H](N)C1: 18.7
- CS[C@H]1CC[C@@H]1C[C@H](N)O: 60.6
- OCC[C@H]1CNC[C@@H](S)C1: 24.0

### C7H9NO3 (±0.9 kJ/mol)

- C=C(/C=C/[N+](=O)[O-])CC(C)=O: 0.0
- C=C(/C=C\[N+](=O)[O-])CC(C)=O: 19.8

### C12H17BrN2O4S (±1.3 kJ/mol)

- C[C@H]1[C@@H](C(=O)Nc2csc(O)c2Br)CO[C@]1(O)N(C)C: 6.9
- C[C@H]1[C@@H](C(=O)Nc2csc(O)c2Br)CO[C@@]1(O)N(C)C: 15.4
- C[C@H]1[C@H](C(=O)Nc2csc(O)c2Br)CO[C@@]1(O)N(C)C: 8.9
- C[C@H]1[C@H](C(=O)Nc2csc(O)c2Br)CO[C@]1(O)N(C)C: 0.0

### C6H8O4S (±2 kJ/mol)

- COC(=O)C#CCS(C)(=O)=O: 210.5
- CC(=O)OCOC(=O)/C=C\S: 0.0
- COc1cocc1S(C)(=O)=O: 182.1
- Cc1cc(O)c(S(C)(=O)=O)o1: 97.3
- CS(=O)(=O)c1cocc1CO: 125.6

### C6H6ClNO (±0.8 kJ/mol)

- CC#C/C=N/C(=O)CCl: 0.7
- CC#C/C=N\C(=O)CCl: 0.0

### C4H3N3O3 (±1.9 kJ/mol)

- O=Cc1ncnn1C(=O)O: 0.0
- C=COC(=O)c1nnon1: 298.9

### C9H17NO (±0.9 kJ/mol)

- CC(C)CC(=O)/C=C/CCN: 0.0
- CC(C)CC(=O)/C=C\CCN: 6.1

### C5H8FNO3 (±0.8 kJ/mol)

- COC(=O)C/C(CF)=N/O: 0.0
- COC(=O)C/C(CF)=N\O: 0.7